Electron affinities of radicals, computed (isolated molecules, 298.15 K, ±3 kJ/mol)

radical	anion	electron affinity (kJ/mol)
COC([O])(Cc1ccc(F)cc1)C1CO1	COC([O-])(Cc1ccc(F)cc1)C1CO1	288